**Bonds broken and formed, calculated (isolated molecules, 298.15 K, bond dissociation enthalpies in kJ/mol, ±2 kJ/mol)**

O=CN1CCN(S)CC1 + ClCl (chlorine) → Cl (hydrogen chloride) + O=CN1CCN(S)CC1Cl; broken H-C in O=CN1CCN(S)CC1 405.7, Cl-Cl in ClCl (chlorine) 242.0; formed H-Cl in Cl (hydrogen chloride) 431.1, C-Cl in O=CN1CCN(S)CC1Cl 342.3; ΔH 647.7 - 773.4 = -125.7 kJ/mol